## Electron affinities of radicals, calculated (gas phase, 298.15 K, machine-learned potential, ±2 kJ/mol)

| radical | anion | electron affinity (kJ/mol) |
| --- | --- | --- |
| [O]N=C(CC1CO1)C(F)(F)F | [O-]N=C(CC1CO1)C(F)(F)F | 243 |